**Conformers, calculated (gas phase, atoms numbered as in the SMILES, hydrogens last, ±0.1 kcal/mol)**

N#C[C@@](N)(CC(F)F)C(=O)O:

conformer: shape, relative energy (kcal/mol)
1: C2-C3-N4-H12 35°; C2-C3-C5-C6 -178°; C3-C5-C6-F7 -63°; C2-C3-C9-O10 112°; C3-C9-O11-H17 179°, 0.00
2: C2-C3-N4-H12 66°; C2-C3-C5-C6 -49°; C3-C5-C6-F7 -59°; C2-C3-C9-O10 -111°; C3-C9-O11-H17 180°, 0.44
3: C2-C3-N4-H12 -69°; C2-C3-C5-C6 -52°; C3-C5-C6-F7 -60°; C2-C3-C9-O10 104°; C3-C9-O11-H17 176°, 0.89
4: C2-C3-N4-H12 176°; C2-C3-C5-C6 177°; C3-C5-C6-F7 65°; C2-C3-C9-O10 115°; C3-C9-O11-H17 178°, 1.81
5: C2-C3-N4-H12 -76°; C2-C3-C5-C6 -70°; C3-C5-C6-F7 -84°; C2-C3-C9-O10 121°; C3-C9-O11-H17 179°, 2.01

N#C[C@@](N)(CC(F)F)c1ccc(F)cc1:

1: C2-C3-N4-H16 61°; C2-C3-C5-C6 -50°; C3-C5-C6-F7 -179°; C2-C3-C9-C10 163°, 0.00
2: C2-C3-N4-H16 -59°; C2-C3-C5-C6 71°; C3-C5-C6-F7 179°; C2-C3-C9-C10 -18°, 1.17
3: C2-C3-N4-H16 61°; C2-C3-C5-C6 -55°; C3-C5-C6-F7 -53°; C2-C3-C9-C10 156°, 2.37
4: C2-C3-N4-H16 -69°; C2-C3-C5-C6 168°; C3-C5-C6-F7 61°; C2-C3-C9-C10 -40°, 2.79
5: C2-C3-N4-H16 55°; C2-C3-C5-C6 70°; C3-C5-C6-F7 73°; C2-C3-C9-C10 -18°, 3.21

N#C[C@@](N)(CC(F)F)c1ccc([N+](=O)[O-])cc1:

1: C2-C3-N4-H18 63°; C2-C3-C5-C6 -50°; C3-C5-C6-F7 -62°; C2-C3-C9-C10 -20°; C11-C12-N13-O14 -1°, 0.00
2: C2-C3-N4-H18 55°; C2-C3-C5-C6 55°; C3-C5-C6-F7 -173°; C2-C3-C9-C10 -10°; C11-C12-N13-O14 1°, 1.23
3: C2-C3-N4-H18 70°; C2-C3-C5-C6 -172°; C3-C5-C6-F7 -160°; C2-C3-C9-C10 -39°; C11-C12-N13-O14 179°, 1.93
4: C2-C3-N4-H18 63°; C2-C3-C5-C6 -55°; C3-C5-C6-F7 66°; C2-C3-C9-C10 156°; C11-C12-N13-O14 179°, 2.21
5: C2-C3-N4-H18 -69°; C2-C3-C5-C6 168°; C3-C5-C6-F7 60°; C2-C3-C9-C10 142°; C11-C12-N13-O14 -2°, 3.04

N#C[C@@](N)(CC(F)F)c1cccs1:

1: C2-C3-N4-H14 -58°; C2-C3-C5-C6 -50°; C3-C5-C6-F7 -62°; C2-C3-C9-C10 -23°, 0.00
2: C2-C3-N4-H14 -58°; C2-C3-C5-C6 71°; C3-C5-C6-F7 -63°; C2-C3-C9-C10 -20°, 1.00
3: C2-C3-N4-H14 -57°; C2-C3-C5-C6 -51°; C3-C5-C6-F7 180°; C2-C3-C9-C10 151°, 1.16
4: C2-C3-N4-H14 -69°; C2-C3-C5-C6 -79°; C3-C5-C6-F7 172°; C2-C3-C9-C10 -19°, 1.99
5: C2-C3-N4-H14 -60°; C2-C3-C5-C6 69°; C3-C5-C6-F7 176°; C2-C3-C9-C10 163°, 2.62